## Calculated conformers (gas phase, atoms numbered as in the SMILES, hydrogens last, machine-learned potential, ±0.4 kJ/mol)

### C=C[C@H](C=O)NC(=O)c1ccccc1

| conformer | shape | ΔE (kJ/mol) |
| --- | --- | --- |
| 1 | C1-C2-C3-C4 -116°; C2-C3-C4-O5 -120°; C2-C3-N6-C7 -85°; C3-N6-C7-O8 5°; N6-C7-C9-C10 -19° | 0.00 |
| 2 | C1-C2-C3-C4 118°; C2-C3-C4-O5 -122°; C2-C3-N6-C7 -86°; C3-N6-C7-O8 7°; N6-C7-C9-C10 -162° | 2.01 |
| 3 | C1-C2-C3-C4 17°; C2-C3-C4-O5 -117°; C2-C3-N6-C7 -75°; C3-N6-C7-O8 2°; N6-C7-C9-C10 -165° | 4.81 |
| 4 | C1-C2-C3-C4 143°; C2-C3-C4-O5 39°; C2-C3-N6-C7 -160°; C3-N6-C7-O8 3°; N6-C7-C9-C10 158° | 9.14 |
| 5 | C1-C2-C3-C4 -105°; C2-C3-C4-O5 -107°; C2-C3-N6-C7 -165°; C3-N6-C7-O8 11°; N6-C7-C9-C10 160° | 9.49 |

### CS[C@H](Br)CC[S@](C)=O

| conformer | shape | ΔE (kJ/mol) |
| --- | --- | --- |
| 1 | C1-S2-C3-Br4 -74°; S2-C3-C5-C6 -67°; C3-C5-C6-S7 -73°; C5-C6-S7-C8 176° | 0.00 |
| 2 | C1-S2-C3-Br4 -64°; S2-C3-C5-C6 -175°; C3-C5-C6-S7 164°; C5-C6-S7-C8 67° | 2.77 |
| 3 | C1-S2-C3-Br4 68°; S2-C3-C5-C6 -172°; C3-C5-C6-S7 64°; C5-C6-S7-C8 175° | 3.10 |
| 4 | C1-S2-C3-Br4 -65°; S2-C3-C5-C6 -62°; C3-C5-C6-S7 -168°; C5-C6-S7-C8 176° | 3.31 |
| 5 | C1-S2-C3-Br4 -64°; S2-C3-C5-C6 -174°; C3-C5-C6-S7 177°; C5-C6-S7-C8 173° | 4.56 |

### CS[C@H](Br)CC[S@@](C)=O

| conformer | shape | ΔE (kJ/mol) |
| --- | --- | --- |
| 1 | C1-S2-C3-Br4 73°; S2-C3-C5-C6 -58°; C3-C5-C6-S7 158°; C5-C6-S7-C8 -174° | 0.00 |
| 2 | C1-S2-C3-Br4 -67°; S2-C3-C5-C6 -60°; C3-C5-C6-S7 -60°; C5-C6-S7-C8 -169° | 0.93 |
| 3 | C1-S2-C3-Br4 -67°; S2-C3-C5-C6 58°; C3-C5-C6-S7 179°; C5-C6-S7-C8 -173° | 1.44 |
| 4 | C1-S2-C3-Br4 -71°; S2-C3-C5-C6 -66°; C3-C5-C6-S7 -75°; C5-C6-S7-C8 -69° | 2.63 |

### CN(CC#N)c1cnc(/N=C/CN(C)c2ccccc2)nc1

| conformer | shape | ΔE (kJ/mol) |
| --- | --- | --- |
| 1 | C1-N2-C3-C4 -62°; C1-N2-C6-C7 -169°; N8-C9-N10-C11 -138°; N10-C11-C12-N13 -131°; C11-C12-N13-C14 -123° | 0.00 |
| 2 | C1-N2-C3-C4 -73°; C1-N2-C6-C7 157°; N8-C9-N10-C11 39°; N10-C11-C12-N13 128°; C11-C12-N13-C14 -71° | 1.05 |
| 3 | C1-N2-C3-C4 -74°; C1-N2-C6-C7 -23°; N8-C9-N10-C11 -37°; N10-C11-C12-N13 121°; C11-C12-N13-C14 -73° | 1.33 |
| 4 | C1-N2-C3-C4 -64°; C1-N2-C6-C7 -174°; N8-C9-N10-C11 -42°; N10-C11-C12-N13 -150°; C11-C12-N13-C14 -128° | 1.57 |
| 5 | C1-N2-C3-C4 -72°; C1-N2-C6-C7 -15°; N8-C9-N10-C11 -143°; N10-C11-C12-N13 155°; C11-C12-N13-C14 161° | 4.61 |

### CN(CC#N)c1cnc(/N=C\CN(C)c2ccccc2)nc1

| conformer | shape | ΔE (kJ/mol) |
| --- | --- | --- |
| 1 | C1-N2-C3-C4 -58°; C1-N2-C6-C7 116°; N8-C9-N10-C11 73°; N10-C11-C12-N13 24°; C11-C12-N13-C14 76° | 0.00 |
| 2 | C1-N2-C3-C4 67°; C1-N2-C6-C7 -74°; N8-C9-N10-C11 -110°; N10-C11-C12-N13 24°; C11-C12-N13-C14 77° | 3.74 |
| 3 | C1-N2-C3-C4 -62°; C1-N2-C6-C7 -164°; N8-C9-N10-C11 68°; N10-C11-C12-N13 47°; C11-C12-N13-C14 52° | 5.78 |
| 4 | C1-N2-C3-C4 63°; C1-N2-C6-C7 -64°; N8-C9-N10-C11 111°; N10-C11-C12-N13 -27°; C11-C12-N13-C14 -76° | 6.33 |
| 5 | C1-N2-C3-C4 -75°; C1-N2-C6-C7 -18°; N8-C9-N10-C11 56°; N10-C11-C12-N13 149°; C11-C12-N13-C14 -78° | 14.07 |

### COC/C=N/C(=O)CC#N

| conformer | shape | ΔE (kJ/mol) |
| --- | --- | --- |
| 1 | C1-O2-C3-C4 -72°; O2-C3-C4-N5 138°; C4-N5-C6-O7 -69°; N5-C6-C8-C9 -47° | 0.00 |
| 2 | C1-O2-C3-C4 78°; O2-C3-C4-N5 1°; C4-N5-C6-O7 -54°; N5-C6-C8-C9 -38° | 3.42 |
| 3 | C1-O2-C3-C4 178°; O2-C3-C4-N5 147°; C4-N5-C6-O7 -47°; N5-C6-C8-C9 -176° | 5.51 |
| 4 | C1-O2-C3-C4 75°; O2-C3-C4-N5 0°; C4-N5-C6-O7 44°; N5-C6-C8-C9 173° | 7.92 |